**Heats of reaction, computed (isolated molecules, 298.15 K, ±3 kJ/mol)**

{"reaction": "O=CC1CCCC(S)O1 + NO ⇌ ON=CC1CCCC(S)O1 + O", "delta_h_kj_per_mol": -54}
{"reaction": "O=CC1CCCC(S)O1 + C ⇌ C=O + CC1CCCC(S)O1", "delta_h_kj_per_mol": 32}
{"reaction": "O=CC1CCCC(S)O1 + C#N ⇌ N#CC(O)C1CCCC(S)O1", "delta_h_kj_per_mol": -66}
{"reaction": "O=CC1CCCC(S)O1 + O ⇌ OC(O)C1CCCC(S)O1", "delta_h_kj_per_mol": -37}
{"reaction": "O=CC1CCCC(S)O1 + OO ⇌ O=C(O)C1CCCC(S)O1 + O", "delta_h_kj_per_mol": -366}
{"reaction": "O=CC1CCCC(S)O1 + ClCl ⇌ O=CC1CCC(Cl)C(S)O1 + Cl", "delta_h_kj_per_mol": -122}
{"reaction": "O=CC1CCCC(S)O1 + CN ⇌ CN=CC1CCCC(S)O1 + O", "delta_h_kj_per_mol": -22}
{"reaction": "O=CC1CCCC(S)O1 + [H][H] ⇌ OCC1CCCC(S)O1", "delta_h_kj_per_mol": -85}